Computed bond lengths and angles (isolated molecules, atoms numbered as in the SMILES, hydrogens last)

O=C(O)C/C=C/C=C\C=C/F

bond,length (Å)
O1=C2,1.201
C2-O3,1.349
C2-C4,1.507
C4-C5,1.492
C5=C6,1.340
C6-C7,1.449
C7=C8,1.349
C8-C9,1.449
C9=C10,1.333
C10-F11,1.342
O3-H12,0.965
C4-H13,1.089
C4-H14,1.094
C5-H15,1.083
C6-H16,1.084
C7-H17,1.083
C8-H18,1.081
C9-H19,1.080
C10-H20,1.078

angle,value (degrees)
O1-C2-O3,122.8
O1-C2-C4,126.0
O3-C2-C4,111.2
C2-C4-C5,112.6
C4-C5-C6,123.5
C5-C6-C7,122.8
C6-C7-C8,126.2
C7-C8-C9,125.4
C8-C9-C10,124.0
C9-C10-F11,121.7

CC(=O)CCC(O)(O)N(C)C

bond,length (Å)
C1-C2,1.504
C2=O3,1.217
C2-C4,1.507
C4-C5,1.523
C5-C6,1.541
C6-O7,1.391
C6-O8,1.408
C6-N9,1.454
N9-C10,1.452
N9-C11,1.454
C1-H12,1.089
C1-H13,1.090
C1-H14,1.085
C4-H15,1.091
C4-H16,1.095
C5-H17,1.090
C5-H18,1.090
O7-H19,0.969
O8-H20,0.963
C10-H21,1.100
C10-H22,1.085
C10-H23,1.089
C11-H24,1.084
C11-H25,1.100
C11-H26,1.089

angle,value (degrees)
C1-C2-O3,120.9
C1-C2-C4,116.2
O3-C2-C4,122.9
C2-C4-C5,116.5
C4-C5-C6,115.6
C5-C6-O7,111.8
C5-C6-O8,106.4
C5-C6-N9,114.7
O7-C6-O8,110.6
O7-C6-N9,105.0
O8-C6-N9,108.2
C6-N9-C10,114.3
C6-N9-C11,113.9
C10-N9-C11,110.2

C=Cc1cccc(OCCO)c1

bond,length (Å)
C1=C2,1.336
C2-C3,1.469
C3:C4,1.392
C4:C5,1.394
C5:C6,1.382
C6:C7,1.398
C7-O8,1.363
O8-C9,1.420
C9-C10,1.507
C10-O11,1.412
C7:C12,1.386
C12:C3,1.403
C1-H13,1.081
C1-H14,1.079
C2-H15,1.084
C4-H16,1.081
C5-H17,1.081
C6-H18,1.080
C9-H19,1.094
C9-H20,1.093
C10-H21,1.088
C10-H22,1.093
O11-H23,0.960
C12-H24,1.078

angle,value (degrees)
C1-C2-C3,126.8
C2-C3-C4,118.8
C2-C3-C12,122.0
C4-C3-C12,119.2
C3-C4-C5,120.4
C4-C5-C6,120.5
C5-C6-C7,119.4
C6-C7-O8,115.4
C6-C7-C12,120.5
O8-C7-C12,124.0
C7-O8-C9,117.8
O8-C9-C10,106.0
C9-C10-O11,111.7
C7-C12-C3,120.0

NCC(=O)C(N)=O

bond,length (Å)
N1-C2,1.445
C2-C3,1.510
C3=O4,1.210
C3-C5,1.535
C5-N6,1.345
C5=O7,1.216
N1-H8,1.012
N1-H9,1.012
C2-H10,1.091
C2-H11,1.091
N6-H12,1.002
N6-H13,1.004

angle,value (degrees)
N1-C2-C3,115.3
C2-C3-O4,123.8
C2-C3-C5,116.0
O4-C3-C5,120.1
C3-C5-N6,113.0
C3-C5-O7,121.0
N6-C5-O7,126.0

CC(C)(C)c1c(CCO)c(F)cc(Cl)c1/N=C(/F)c1nnsn1

bond,length (Å)
C1-C2,1.542
C2-C3,1.537
C2-C4,1.533
C2-C5,1.553
C5:C6,1.416
C6-C7,1.512
C7-C8,1.532
C8-O9,1.418
C6:C10,1.399
C10-F11,1.348
C10:C12,1.371
C12:C13,1.383
C13-Cl14,1.729
C13:C15,1.394
C15-N16,1.415
N16=C17,1.250
C17-F18,1.327
C17-C19,1.481
C19:N20,1.368
N20:N21,1.293
N21:S22,1.656
S22:N23,1.613
C15:C5,1.421
N23:C19,1.322
C1-H24,1.091
C1-H25,1.090
C1-H26,1.084
C3-H27,1.091
C3-H28,1.085
C3-H29,1.090
C4-H30,1.087
C4-H31,1.090
C4-H32,1.089
C7-H33,1.089
C7-H34,1.075
C8-H35,1.088
C8-H36,1.094
O9-H37,0.964
C12-H38,1.078

angle,value (degrees)
C1-C2-C3,110.4
C1-C2-C4,104.5
C1-C2-C5,107.7
C3-C2-C4,105.5
C3-C2-C5,112.8
C4-C2-C5,115.6
C2-C5-C6,125.7
C2-C5-C15,117.7
C6-C5-C15,116.6
C5-C6-C7,127.5
C5-C6-C10,118.1
C7-C6-C10,113.3
C6-C7-C8,108.2
C7-C8-O9,112.5

CC(C)(C)c1c(CCO)c(F)cc(Cl)c1/N=C(\F)c1nnsn1

bond,length (Å)
C1-C2,1.539
C2-C3,1.537
C2-C4,1.540
C2-C5,1.550
C5:C6,1.420
C6-C7,1.513
C7-C8,1.528
C8-O9,1.417
C6:C10,1.391
C10-F11,1.349
C10:C12,1.374
C12:C13,1.379
C13-Cl14,1.729
C13:C15,1.402
C15-N16,1.414
N16=C17,1.249
C17-F18,1.335
C17-C19,1.470
C19:N20,1.371
N20:N21,1.290
N21:S22,1.662
S22:N23,1.612
C15:C5,1.414
N23:C19,1.318
C1-H24,1.091
C1-H25,1.086
C1-H26,1.090
C3-H27,1.085
C3-H28,1.091
C3-H29,1.090
C4-H30,1.091
C4-H31,1.090
C4-H32,1.083
C7-H33,1.092
C7-H34,1.080
C8-H35,1.091
C8-H36,1.088
O9-H37,0.959
C12-H38,1.078

angle,value (degrees)
C1-C2-C3,104.9
C1-C2-C4,112.1
C1-C2-C5,108.4
C3-C2-C4,104.0
C3-C2-C5,116.4
C4-C2-C5,111.0
C2-C5-C6,119.8
C2-C5-C15,123.1
C6-C5-C15,117.1
C5-C6-C7,127.4
C5-C6-C10,118.6
C7-C6-C10,114.0
C6-C7-C8,111.5
C7-C8-O9,111.6